Calculated enthalpies of isomers (gas phase, 298.15 K):

C7H6F6O2 (±0.7 kcal/mol)

| isomer | enthalpy above the lowest of these (kcal/mol) |
| --- | --- |
| C=C[C@@H](O/C=C\OC(F)(F)F)C(F)(F)F | 41.2 |
| FC(F)(F)O/C=C(\OC(F)(F)F)C1CC1 | 37.1 |
| C=C[C@@H](O/C=C/C(F)(F)F)OC(F)(F)F | 32.3 |
| C=CO[C@@H](/C=C/C(F)(F)F)OC(F)(F)F | 33.6 |
| O=C1[C@@H](OC(F)(F)F)CC[C@@H]1C(F)(F)F | 0.0 |
| C=C(CO/C=C/C(F)(F)F)OC(F)(F)F | 35.2 |

C4H4BrN (±0.16 kcal/mol)

| isomer | enthalpy above the lowest of these (kcal/mol) |
| --- | --- |
| N#C/C=C/CBr | 0.5 |
| N#C/C=C\CBr | 0.0 |

C8H13BO2 (±0.2 kcal/mol)

| isomer | enthalpy above the lowest of these (kcal/mol) |
| --- | --- |
| C=CC/C=C(\B(O)O)C1CC1 | 0.1 |
| C=CC/C=C(/B(O)O)C1CC1 | 0.0 |

C9H12NO2P (±0.2 kcal/mol)

| isomer | enthalpy above the lowest of these (kcal/mol) |
| --- | --- |
| C[C@@H]([N+](=O)[O-])[P@@](C)c1ccccc1 | 0.0 |
| C[C@@H]([N+](=O)[O-])[P@](C)c1ccccc1 | 0.5 |